## Tautomeric equilibria, calculated (isolated molecules, 298.15 K, machine-learned potential, ±0.02 eV)

tautomer A,tautomer B,ΔH (A to B) (eV),ΔG (A to B) (eV)
CC(=O)C1CCC(O)=C(F)C1,CC(=O)C1CCC(=O)C(F)C1,-0.270,-0.251
CC(=O)C1CC=C(O)C(F)C1,CC(=O)C1CCC(=O)C(F)C1,-0.282,-0.298
CC(O)=C1CC=C(O)C(F)C1,CC(=O)C1CCC(=O)C(F)C1,-0.731,-0.728
CC(O)=C1CCC(=O)C(F)C1,CC(=O)C1CCC(=O)C(F)C1,-0.443,-0.434
C=CCC1COC(O)=C1C1CCC1,C=CCC1COC(=O)C1C1CCC1,-1.057,-1.046
NNC=C(O)Oc1nnns1,NNCC(=O)Oc1nnns1,-0.959,-0.961
N=C1C=C(C=O)OC1C(=O)O,Nc1cc(C=O)oc1C(=O)O,-0.752,-0.754
N=C1C=C(C=O)OC1=C(O)O,Nc1cc(C=O)oc1C(=O)O,-1.095,-1.117
C=CSC(C=C)=C(C)O,C=CSC(C=C)C(C)=O,-0.072,-0.084
C=CSC(=CC)C(=C)O,C=CSC(C=C)C(C)=O,-0.276,-0.288
C=CSC(=CC)C(C)=O,C=CSC(C=C)C(C)=O,0.197,0.203
C=CSC(C=C)C(=C)O,C=CSC(C=C)C(C)=O,-0.470,-0.500
NC(O)=C(Br)CCC1CCC1,NC(=O)C(Br)CCC1CCC1,-0.942,-0.951
N=C(O)C(Br)CCC1CCC1,NC(=O)C(Br)CCC1CCC1,-0.551,-0.562
O=[N+]([O-])CCC=CO,O=CCCC[N+](=O)[O-],-0.309,-0.335
[O-][N+](O)=CCC=CO,O=CCCC[N+](=O)[O-],-0.718,-0.749
O=CCCC=[N+]([O-])O,O=CCCC[N+](=O)[O-],-0.481,-0.474
NCC1C=C([NH+]([O-])O)OC1,NCC1COC([N+](=O)[O-])C1,-1.609,-1.584
NCC1COC(=[N+]([O-])O)C1,NCC1COC([N+](=O)[O-])C1,-0.627,-0.625